Reaction enthalpies from bond strengths (calculated, isolated molecules, 298.15 K, bond dissociation enthalpies in kJ/mol, ±2 kJ/mol)

FC(F)c1nccc2c(COc3nnc[nH]3)cccc12 + chlorine (ClCl) -> FC(F)c1ncc(Cl)c2c(COc3nnc[nH]3)cccc12 + hydrogen chloride (Cl): ΔH -97 kJ/mol
  broken: C-H in FC(F)c1nccc2c(COc3nnc[nH]3)cccc12 473, Cl-Cl in chlorine (ClCl) 242
  formed: C-Cl in FC(F)c1ncc(Cl)c2c(COc3nnc[nH]3)cccc12 381, H-Cl in hydrogen chloride (Cl) 431

FC(F)c1nccc2c1SCC2 + hydrogen ([H][H]) -> c1cc2c(cn1)SCC2 + FCF: ΔH -15 kJ/mol
  broken: C-C in FC(F)c1nccc2c1SCC2 426, H-H in hydrogen ([H][H]) 435
  formed: C-H in c1cc2c(cn1)SCC2 451, C-H in FCF 425

FC(F)c1ncncn1 + hydrogen fluoride (F) -> FC(F)(F)c1ncncn1 + hydrogen ([H][H]): ΔH 40 kJ/mol
  broken: C-H in FC(F)c1ncncn1 391, F-H in hydrogen fluoride (F) 570
  formed: C-F in FC(F)(F)c1ncncn1 486, H-H in hydrogen ([H][H]) 435

FC(F)c1ncsn1 + ammonia (N) -> NC(F)F + c1ncsn1: ΔH -8 kJ/mol
  broken: C-C in FC(F)c1ncsn1 439, N-H in ammonia (N) 449
  formed: C-N in NC(F)F 419, C-H in c1ncsn1 477